# Geometry, computed (isolated molecules, Å, at the energy minimum)

## CCC1(Cl)CCC1, C6H11Cl

18
CCC1(Cl)CCC1
C -0.1336 0.6089 -0.1736
H 1.7110 0.8749 0.8514
H -2.8293 -0.5517 0.7551
C -1.7456 -0.4918 0.7147
H -0.6563 -1.3910 -1.0702
H 3.0260 -0.8609 -0.3684
C 1.2042 0.0754 0.3081
H -1.7988 1.6993 0.7165
H 0.9895 -0.7139 1.0344
H 2.3616 0.3159 -1.5017
Cl 0.1389 1.9893 -1.2887
H -1.7797 -0.0630 -1.4348
H -0.6708 1.0907 1.9516
C 2.1036 -0.4664 -0.7915
H 1.6175 -1.2726 -1.3402
C -1.1013 -0.4737 -0.6912
C -1.1146 0.8957 0.9771
H -1.3224 -1.2651 1.3515

Rotational constants (GHz): 2.609, 1.987, 1.430

## CC[C@@]1(Cl)CC[C@@H]2CCCN[C@@]2(C(F)F)C1, C12H20ClF2N

36
CC[C@@]1(Cl)CC[C@@H]2CCCN[C@@]2(C(F)F)C1
H -0.1869 -0.7328 -1.5854
N -2.1145 -0.0736 -0.0224
H 3.2249 -1.7012 1.5641
C 2.1376 -1.7895 1.6017
C -0.7388 0.4115 0.0670
H 1.8632 -2.6290 0.9570
H 1.5474 1.6724 -0.8970
F -1.3251 2.7482 -0.0440
C 1.5501 -0.5339 0.9556
H 1.9082 -1.2346 3.6826
C -2.3518 0.5125 -2.3941
H 1.9833 -1.3463 -0.9538
C -2.9779 0.5860 -1.0100
H 3.1707 -0.1727 -0.3996
H -3.9255 0.0474 -1.0079
C 0.0193 -0.5717 0.9822
F -1.3042 1.7750 1.9048
H -3.1903 1.6286 -0.7614
H -0.3350 -0.4746 2.0080
H -0.9319 2.1381 -2.2174
C -0.9284 1.0633 -2.3940
H 0.3375 2.1766 0.8682
H 1.7702 0.6630 -2.3087
C 2.1016 -0.3764 -0.4600
H -2.9783 1.0555 -3.1021
Cl 2.1663 0.8808 1.9330
H -0.2737 -1.5651 0.6320
C -0.1140 0.3334 -1.3330
C -0.6680 1.8103 0.6964
H 2.2129 -2.9488 3.4115
C 1.3714 0.6697 -1.2929
H 0.6219 -2.2819 3.0795
H -2.5444 -0.0289 0.8931
H -0.4628 0.8971 -3.3678
H -2.3246 -0.5327 -2.7118
C 1.6895 -2.0752 3.0269

Rotational constants (GHz): 0.784, 0.356, 0.331

## CC[C@@]1(Cl)CCC[C@@H](Cc2cc(O)ccn2)[C@](N)(OC)C1, C16H25ClN2O2

46
CC[C@@]1(Cl)CCC[C@@H](Cc2cc(O)ccn2)[C@](N)(OC)C1
C 1.1902 -0.7438 -0.4747
C -1.8462 1.5310 1.7314
H 1.2671 -0.5720 -1.5525
C -1.1930 0.2576 -0.2512
H -1.4033 -1.2298 1.2653
H 0.1424 2.4887 0.0265
H 0.5888 -2.3963 0.8053
H 2.1910 -0.5895 -0.0624
H 1.1038 1.7804 -1.2728
H 3.4159 2.2024 -1.1256
C 0.7884 -2.2000 -0.2516
C -0.3979 -2.6235 -1.1104
N -1.3583 0.3743 -1.6769
H -2.2107 0.6435 2.2527
H 2.9333 2.2999 3.7165
C 0.2966 0.3388 0.1310
H -2.3502 0.4121 -1.8829
C -1.7752 -2.3122 -0.5318
H 0.3389 0.2337 1.2176
H 5.6380 2.6853 -0.7523
C 0.8793 1.7195 -0.2050
C -4.2651 -2.1574 -1.2492
C -1.8495 -1.0237 0.2941
H -2.5138 -1.7517 -2.4381
H -4.5626 -2.7644 -0.3956
Cl -2.1534 -3.6403 0.6767
H -2.7380 -3.4420 -2.0461
O 5.6906 2.7389 0.2050
C 3.0741 2.2858 2.6433
C 2.1254 2.0068 0.5846
H -2.5053 2.3628 1.9653
H 5.1824 2.7363 2.7457
H -4.4283 -1.1105 -0.9941
C 4.4655 2.5027 0.7329
H -2.8990 -0.7992 0.4840
H -0.9843 1.2690 -1.9708
H -4.9268 -2.3965 -2.0803
C 4.3314 2.5306 2.1146
H 1.6432 -2.8231 -0.5182
H -0.3303 -2.1069 -2.0698
H -0.3654 -3.6937 -1.3140
C -2.8215 -2.4313 -1.6425
O -1.8985 1.3785 0.3220
N 1.9839 2.0282 1.9156
H -0.8395 1.7667 2.0841
C 3.3460 2.2344 -0.0452

Rotational constants (GHz): 0.599, 0.137, 0.130

## CC[C@@]1(Cl)CCC[C@@H]1C(=O)c1cnoc1F, C11H13ClFNO2

29
CC[C@@]1(Cl)CCC[C@@H]1C(=O)c1cnoc1F
H -1.0816 -0.4941 3.1818
H 2.6017 0.7352 0.7154
H 1.6605 -2.0317 1.6545
C -0.9247 0.9211 1.5280
O 0.6041 1.3762 -4.0366
C -0.2187 0.5045 0.2256
H -2.5498 -0.3689 2.2280
F 1.7318 1.1630 -2.1506
N -0.7279 1.2931 -4.5169
C -1.4648 -0.3805 2.1688
H -0.7200 -2.4317 1.8042
C 2.7214 -0.3379 0.8598
Cl 0.5810 -1.8915 -0.9535
H -1.7529 -1.7720 0.5329
H 1.2043 -0.5029 2.3771
C 0.5739 1.1267 -2.7443
C -1.4471 0.9984 -3.4714
H -1.7220 1.6305 1.3214
C 1.4673 -0.9815 1.4304
H 3.5551 -0.4822 1.5446
H 2.9882 -0.7817 -0.0974
C -0.6780 0.8755 -2.2777
H -0.2071 1.4103 2.1848
C -0.9856 -1.5246 1.2632
H 0.6406 1.1312 -0.0031
C -1.1878 0.5468 -0.9410
O -2.3759 0.3354 -0.7910
C 0.2259 -0.9422 0.5402
H -2.5120 0.8759 -3.5771

Rotational constants (GHz): 0.780, 0.387, 0.324

## CC[C@@]1(Cl)CCCCO1, C7H13ClO

22
CC[C@@]1(Cl)CCCCO1
H -2.1054 -0.7675 0.7198
H 2.4073 -2.1706 -2.1650
H 0.8444 1.7372 -0.0853
H -0.8368 0.8567 2.3005
H 2.5392 -0.6358 -0.1885
C -0.6654 1.4832 1.4240
H -2.6641 -0.1608 -0.8490
H -0.5539 2.5093 1.7726
C 0.4558 -0.3293 0.0572
C 1.5475 -2.0269 -1.5130
H -1.7292 2.0593 -0.3629
C 0.6068 1.0347 0.7187
H 0.6453 -2.0808 -2.1173
C 1.6470 -0.6817 -0.8134
H 1.5260 -2.8407 -0.7918
Cl 0.3675 -1.5794 1.4197
H 1.4557 1.0042 1.3996
C -1.9026 -0.0527 -0.0814
O -0.6808 -0.4205 -0.7248
H -2.7851 1.5862 0.9675
H 1.7240 0.1181 -1.5537
C -1.8434 1.3578 0.4664

Rotational constants (GHz): 2.089, 1.096, 1.008

## CC[C@@]1(Cl)CN[C@@H]2[C@@H](S(N)(=O)=O)O[C@@H](NO)[C@@]21S(C)(=O)=O, C9H18ClN3O6S2

39
CC[C@@]1(Cl)CN[C@@H]2[C@@H](S(N)(=O)=O)O[C@@H](NO)[C@@]21S(C)(=O)=O
C -1.5041 -1.6630 -1.1748
S -1.3736 0.7234 1.1552
H -0.9481 -3.1567 3.2280
Cl 0.8415 -2.7026 -0.4557
H 1.6448 -0.9798 1.2528
O -1.1767 0.4768 2.5595
H -0.5166 1.2674 -1.3252
H -2.4986 -1.3498 -0.8555
C 1.3914 0.3107 -1.5685
O 1.5708 0.5611 2.9898
H 0.4357 2.7697 -3.7015
H -2.1360 -1.8459 1.5193
H -0.0310 2.6698 1.0234
H 1.6574 -0.4507 -2.3021
O 3.2570 1.8554 -2.5748
C -1.0764 2.4411 0.8546
H 0.6661 0.6986 3.2973
H 0.0040 -1.7277 2.8616
N 1.5075 1.0593 1.6530
N -0.8565 -0.6874 -2.0572
H 2.4460 1.3986 1.4736
H 0.4761 -3.2987 2.2015
H -1.5338 -0.2094 -2.6307
H -1.6220 -3.3842 0.8577
C -0.3703 -2.6617 2.4495
N 0.9827 1.9232 -3.6355
O -2.6558 0.4197 0.5816
H -1.4051 2.7068 -0.1435
C 1.3135 -0.0713 0.7520
C -0.1085 0.2625 -1.2442
S 1.8711 1.9064 -2.2511
O 1.3326 2.9281 -1.4045
H -1.5608 -2.6394 -1.6511
H 1.5551 1.7669 -4.4531
C -1.2578 -2.4269 1.2363
C -0.6059 -1.7247 0.0518
H -1.7125 2.9206 1.5976
O 2.1273 0.1518 -0.3843
C -0.1307 -0.2381 0.2172

Rotational constants (GHz): 0.379, 0.227, 0.206